Electron affinities of radicals, computed (gas phase, 298.15 K, ±0.5 kcal/mol)

radical	anion	electron affinity (kcal/mol)
[NH]Nc1[nH]nnc1N	[NH-]Nc1[nH]nnc1N	24.1
N[N]c1[nH]nnc1N	N[N-]c1[nH]nnc1N	30.0
[NH]c1nn[nH]c1NN	[NH-]c1nn[nH]c1NN	34.6
NNC1=C(N)N=N[N]1	NNc1[n-]nnc1N	53.8
CS[SiH2]OCB([O])O	CS[SiH2]OCB([O-])O	82.6
[C]#Cc1ccc(Cl)nn1	[C-]#Cc1ccc(Cl)nn1	88.4